# Effects of one substituent (computed, isolated molecules, 298.15 K, from a machine-learned potential, ±2 kJ/mol)

## Bond dissociation enthalpy

| substituent | molecule | product | bond dissociation enthalpy (kJ/mol) |
| --- | --- | --- | --- |
| methoxy | COCOC(=O)COOC | COC[O] + COOC[C]=O | 401 |
| isopropyl | COOCC(=O)OCC(C)C | COOC[C]=O + CC(C)C[O] | 417 |
| bromo | COOCC(=O)OCBr | COOC[C]=O + [O]CBr | 397 |
| formyl | COOCC(=O)OCC=O | COOC[C]=O + [O]CC=O | 417 |
| carbamoyl | COOCC(=O)OCC(N)=O | COOC[C]=O + NC(=O)C[O] | 411 |
| H | COOCC(=O)OC | COOC[C]=O + C[O] | 418 |
| mercapto | COOCC(=O)OCS | COOC[C]=O + [O]CS | 414 |

## Deprotonation enthalpy

| substituent | molecule | product | deprotonation enthalpy (kJ/mol) |
| --- | --- | --- | --- |
| aminomethyl | NCc1ccc2c(C=O)c[nH]c2c1 | NCc1ccc2c(C=O)c[n-]c2c1 | 1393 |
| methylthio | CSc1ccc2c(C=O)c[nH]c2c1 | CSc1ccc2c(C=O)c[n-]c2c1 | 1385 |
| fluoro | O=Cc1c[nH]c2cc(F)ccc12 | O=Cc1c[n-]c2cc(F)ccc12 | 1385 |
| vinyl | C=Cc1ccc2c(C=O)c[nH]c2c1 | C=Cc1ccc2c(C=O)c[n-]c2c1 | 1389 |
| methylsulfonyl | CS(=O)(=O)c1ccc2c(C=O)c[nH]c2c1 | CS(=O)(=O)c1ccc2c(C=O)c[n-]c2c1 | 1353 |
| carbamoyl | NC(=O)c1ccc2c(C=O)c[nH]c2c1 | NC(=O)c1ccc2c(C=O)c[n-]c2c1 | 1375 |
| benzyl | O=Cc1c[nH]c2cc(Cc3ccccc3)ccc12 | O=Cc1c[n-]c2cc(Cc3ccccc3)ccc12 | 1394 |
| phenyl | O=Cc1c[nH]c2cc(-c3ccccc3)ccc12 | O=Cc1c[n-]c2cc(-c3ccccc3)ccc12 | 1388 |
| dimethylamino | CN(C)c1ccc2c(C=O)c[nH]c2c1 | CN(C)c1ccc2c(C=O)c[n-]c2c1 | 1407 |
| cyano | N#Cc1ccc2c(C=O)c[nH]c2c1 | N#Cc1ccc2c(C=O)c[n-]c2c1 | 1351 |
| cyclopropyl | O=Cc1c[nH]c2cc(C3CC3)ccc12 | O=Cc1c[n-]c2cc(C3CC3)ccc12 | 1401 |
| acetoxy | CC(=O)Oc1ccc2c(C=O)c[nH]c2c1 | CC(=O)Oc1ccc2c(C=O)c[n-]c2c1 | 1388 |
| ethynyl | C#Cc1ccc2c(C=O)c[nH]c2c1 | C#Cc1ccc2c(C=O)c[n-]c2c1 | 1380 |
| bromo | O=Cc1c[nH]c2cc(Br)ccc12 | O=Cc1c[n-]c2cc(Br)ccc12 | 1375 |
| acetyl | CC(=O)c1ccc2c(C=O)c[nH]c2c1 | CC(=O)c1ccc2c(C=O)c[n-]c2c1 | 1371 |
| ethyl | CCc1ccc2c(C=O)c[nH]c2c1 | CCc1ccc2c(C=O)c[n-]c2c1 | 1401 |
| isopropyl | CC(C)c1ccc2c(C=O)c[nH]c2c1 | CC(C)c1ccc2c(C=O)c[n-]c2c1 | 1400 |
| chloro | O=Cc1c[nH]c2cc(Cl)ccc12 | O=Cc1c[n-]c2cc(Cl)ccc12 | 1377 |
| methoxy | COc1ccc2c(C=O)c[nH]c2c1 | COc1ccc2c(C=O)c[n-]c2c1 | 1401 |
| hydroxy | O=Cc1c[nH]c2cc(O)ccc12 | O=Cc1c[n-]c2cc(O)ccc12 | 1397 |
| H | O=Cc1c[nH]c2ccccc12 | O=Cc1c[n-]c2ccccc12 | 1399 |
| methyl | Cc1ccc2c(C=O)c[nH]c2c1 | Cc1ccc2c(C=O)c[n-]c2c1 | 1403 |
| hydroxymethyl | O=Cc1c[nH]c2cc(CO)ccc12 | O=Cc1c[n-]c2cc(CO)ccc12 | 1384 |
| tert-butyl | CC(C)(C)c1ccc2c(C=O)c[nH]c2c1 | CC(C)(C)c1ccc2c(C=O)c[n-]c2c1 | 1400 |
| acetamido | CC(=O)Nc1ccc2c(C=O)c[nH]c2c1 | CC(=O)Nc1ccc2c(C=O)c[n-]c2c1 | 1382 |
| formyl | O=Cc1ccc2c(C=O)c[nH]c2c1 | O=Cc1ccc2c(C=O)c[n-]c2c1 | 1363 |
| amino | Nc1ccc2c(C=O)c[nH]c2c1 | Nc1ccc2c(C=O)c[n-]c2c1 | 1408 |
| trifluoromethyl | O=Cc1c[nH]c2cc(C(F)(F)F)ccc12 | O=Cc1c[n-]c2cc(C(F)(F)F)ccc12 | 1365 |
| nitro | O=Cc1c[nH]c2cc([N+](=O)[O-])ccc12 | O=Cc1c[n-]c2cc([N+](=O)[O-])ccc12 | 1347 |
| methoxycarbonyl | COC(=O)c1ccc2c(C=O)c[nH]c2c1 | COC(=O)c1ccc2c(C=O)c[n-]c2c1 | 1375 |
| mercapto | O=Cc1c[nH]c2cc(S)ccc12 | O=Cc1c[n-]c2cc(S)ccc12 | 1382 |
| carboxy | O=Cc1c[nH]c2cc(C(=O)O)ccc12 | O=Cc1c[n-]c2cc(C(=O)O)ccc12 | 1370 |